A relaxed molecule: calculated positions (Å); atoms in the order of the SMILES, hydrogens last

O=[N+]([O-])c1ccc(/C(CC2CC2)=N/O)cc1

atom x y z
O1 3.602 3.976 -1.554
N2 3.621 3.080 -0.723
O3 4.487 2.941 0.130
C4 2.530 2.101 -0.751
C5 2.548 1.053 0.151
C6 1.510 0.130 0.117
C7 0.467 0.252 -0.805
C8 -0.634 -0.738 -0.835
C9 -0.749 -1.787 0.236
C10 -1.261 -1.207 1.535
C11 -2.078 -2.076 2.446
C12 -2.734 -0.960 1.678
N13 -1.464 -0.604 -1.805
O14 -2.493 -1.548 -1.768
C15 0.483 1.331 -1.700
C16 1.511 2.256 -1.682
H17 3.358 0.967 0.857
H18 1.527 -0.690 0.819
H19 0.223 -2.259 0.387
H20 -1.433 -2.560 -0.105
H21 -0.611 -0.487 2.014
H22 -2.273 -3.087 2.121
H23 -1.953 -1.956 3.511
H24 -3.052 -0.088 2.228
H25 -3.358 -1.228 0.839
H26 -2.988 -1.334 -2.563
H27 -0.323 1.432 -2.410
H28 1.535 3.088 -2.367